Vibrations (calculated, gas phase, harmonic)

O/C=C(\O)CC1CC1, C6H10O2:

Harmonic vibrations (cm^-1): 70, 99, 137, 240, 296, 310, 345, 361, 433, 486, 567, 676, 789, 816, 826, 841, 887, 902, 958, 1004, 1051, 1085, 1126, 1147, 1156, 1208, 1210, 1223, 1267, 1279, 1329, 1352, 1418, 1426, 1470, 1478, 1517, 1779, 3009, 3084, 3134, 3148, 3162, 3225, 3242, 3246, 3790, 3816
Zero-point energy: 4.179 eV
Entropy at 298.15 K (vibrations below 60 cm^-1 counted as 60): 377.6 J/(mol K)
Rotational constants (GHz): 5.906, 1.008, 0.910

O/C=C(\O)CCF, C4H7FO2:

Harmonic vibrations (cm^-1): 64, 149, 175, 253, 322, 367, 424, 465, 508, 577, 643, 829, 864, 871, 971, 1043, 1098, 1148, 1213, 1244, 1274, 1306, 1341, 1400, 1420, 1428, 1462, 1520, 1775, 3038, 3070, 3099, 3134, 3244, 3784, 3815
Zero-point energy: 3.059 eV
Entropy at 298.15 K (vibrations below 60 cm^-1 counted as 60): 357.2 J/(mol K)
Rotational constants (GHz): 5.893, 1.467, 1.281

O/C=C(\O)CF, C3H5FO2:

Harmonic vibrations (cm^-1): 100, 170, 238, 335, 363, 412, 518, 573, 696, 861, 898, 1003, 1013, 1164, 1225, 1266, 1290, 1351, 1411, 1426, 1505, 1774, 3066, 3134, 3245, 3780, 3826
Zero-point energy: 2.272 eV
Entropy at 298.15 K (vibrations below 60 cm^-1 counted as 60): 332.0 J/(mol K)
Rotational constants (GHz): 8.114, 2.104, 1.806

O/C=C(\O)CO, C3H6O3:

Harmonic vibrations (cm^-1): 102, 180, 238, 333, 359, 426, 473, 496, 570, 694, 840, 893, 973, 1034, 1145, 1197, 1226, 1294, 1353, 1360, 1421, 1428, 1502, 1778, 3050, 3104, 3244, 3790, 3800, 3824
Zero-point energy: 2.611 eV
Entropy at 298.15 K (vibrations below 60 cm^-1 counted as 60): 334.4 J/(mol K)
Rotational constants (GHz): 8.191, 2.142, 1.841

O/C=C(/O)COC(F)(F)F, C4H5F3O3:

Harmonic vibrations (cm^-1): 25, 47, 120, 137, 177, 207, 263, 326, 368, 425, 441, 443, 518, 582, 627, 646, 696, 846, 875, 911, 1027, 1064, 1153, 1198, 1212, 1260, 1266, 1282, 1313, 1356, 1390, 1451, 1514, 1792, 3068, 3153, 3201, 3813, 3879
Zero-point energy: 2.732 eV
Entropy at 298.15 K (vibrations below 60 cm^-1 counted as 60): 419.1 J/(mol K)
Rotational constants (GHz): 2.544, 0.678, 0.600

O/C=C(\O)COC(F)(F)F, C4H5F3O3:

Harmonic vibrations (cm^-1): 35, 67, 82, 168, 204, 257, 282, 331, 377, 441, 465, 513, 568, 616, 625, 665, 710, 846, 860, 899, 997, 1036, 1159, 1166, 1229, 1245, 1299, 1309, 1331, 1370, 1424, 1436, 1500, 1775, 3080, 3153, 3246, 3780, 3832
Zero-point energy: 2.751 eV
Entropy at 298.15 K (vibrations below 60 cm^-1 counted as 60): 413.2 J/(mol K)
Rotational constants (GHz): 3.356, 0.636, 0.606